Calculated reaction energies (isolated molecules, 298.15 K, ±0.7 kcal/mol)

reaction: heat of reaction (kcal/mol) | ΔG (kcal/mol) | log10 K
- CC(=O)CS(=O)(=O)NCCO + CO ⇌ COC(C)(O)CS(=O)(=O)NCCO: -8.1 | 5.0 | -3.6
- CC(=O)CS(=O)(=O)NCCO + C#N ⇌ CC(O)(C#N)CS(=O)(=O)NCCO: -11.3 | 0.9 | -0.6
- CC(=O)CS(=O)(=O)NCCO + ClCl ⇌ CC(=O)CS(=O)(=O)NC(Cl)CO + Cl: -28.2 | -28.4 | 20.8
- CC(=O)CS(=O)(=O)NCCO + CN ⇌ CN=C(C)CS(=O)(=O)NCCO + O: -3.5 | -2.6 | 1.9
- CC(=O)CS(=O)(=O)NCCO + NO ⇌ CC(CS(=O)(=O)NCCO)=NO + O: -11.1 | -10.0 | 7.3
- CC(=O)CS(=O)(=O)NCCO ⇌ C=CNS(=O)(=O)CC(C)=O + O: 9.8 | -2.5 | 1.9
- CC(=O)CS(=O)(=O)NCCO + O ⇌ CC(O)(O)CS(=O)(=O)NCCO: -6.6 | 5.7 | -4.1
- CC(=O)CS(=O)(=O)NCCO + [H][H] ⇌ CC(O)CS(=O)(=O)NCCO: -13.7 | -4.8 | 3.5
- CC(=O)CS(=O)(=O)NCCc1ccccc1 + CO ⇌ COC(C)(O)CS(=O)(=O)NCCc1ccccc1: -8.4 | 5.4 | -4.0
- CC(=O)CS(=O)(=O)NCCc1ccccc1 + ClCl ⇌ CC(=O)CS(=O)(=O)NCCc1cccc(Cl)c1 + Cl: -28.6 | -28.2 | 20.7
- CC(=O)CS(=O)(=O)NCCc1ccccc1 + O ⇌ CC(O)(O)CS(=O)(=O)NCCc1ccccc1: -8.3 | 3.9 | -2.8
- CC(=O)CS(=O)(=O)NCCc1ccccc1 + C#N ⇌ CC(O)(C#N)CS(=O)(=O)NCCc1ccccc1: -11.2 | 1.1 | -0.8
- CC(=O)CS(=O)(=O)NCCc1ccccc1 + O[N+](=O)[O-] ⇌ CC(=O)CS(=O)(=O)NCCc1ccccc1[N+](=O)[O-] + O: -27.1 | -24.8 | 18.2
- CC(=O)CS(=O)(=O)NCCc1ccccc1 + [H][H] ⇌ CC(O)CS(=O)(=O)NCCc1ccccc1: -17.4 | -8.0 | 5.8
- CC(=O)CS(=O)(=O)NCCc1ccccc1 + NO ⇌ CC(CS(=O)(=O)NCCc1ccccc1)=NO + O: -11.6 | -9.2 | 6.7
- CC(=O)CS(=O)(=O)NCCc1ccccc1 + CN ⇌ CN=C(C)CS(=O)(=O)NCCc1ccccc1 + O: 0.5 | 1.8 | -1.3
- CC(=O)CS(=O)(=O)NCCl + C#N ⇌ CC(O)(C#N)CS(=O)(=O)NCCl: -13.4 | -1.0 | 0.8
- CC(=O)CS(=O)(=O)NCCl + C ⇌ CC=O + CCS(=O)(=O)NCCl: 7.1 | 4.6 | -3.3
- CC(=O)CS(=O)(=O)NCCl + O ⇌ CC(O)(O)CS(=O)(=O)NCCl: -5.9 | 6.2 | -4.5
- CC(=O)CS(=O)(=O)NCCl + O ⇌ CC(=O)CS(=O)(=O)NCO + Cl: 0.6 | 1.6 | -1.2
- CC(=O)CS(=O)(=O)NCCl + CN ⇌ CN=C(C)CS(=O)(=O)NCCl + O: 0.8 | 1.0 | -0.7
- CC(=O)CS(=O)(=O)NCCl + ClCl ⇌ O=C(CCl)CS(=O)(=O)NCCl + Cl: -20.6 | -20.4 | 15.0
- CC(=O)CS(=O)(=O)NCCl + CO ⇌ COC(C)(O)CS(=O)(=O)NCCl: -13.8 | 0.4 | -0.3
- CC(=O)CS(=O)(=O)NCCl + ClCl ⇌ CC(=O)C(Cl)S(=O)(=O)NCCl + Cl: -21.6 | -21.5 | 15.8
- CC(=O)CS(=O)(=O)NCN + C#N ⇌ CC(O)(C#N)CS(=O)(=O)NCN: -11.4 | 0.9 | -0.6
- CC(=O)CS(=O)(=O)NCN + O ⇌ CC(O)(O)CS(=O)(=O)NCN: -7.4 | 4.5 | -3.3
- CC(=O)CS(=O)(=O)NCN + [H][H] ⇌ CC(O)CS(=O)(=O)NCN: -14.4 | -5.6 | 4.1
- CC(=O)CS(=O)(=O)NCN + C ⇌ CC(C)=O + CS(=O)(=O)NCN: 1.1 | -1.9 | 1.4
- CC(=O)CS(=O)(=O)NCN + CO ⇌ COC(C)(O)CS(=O)(=O)NCN: -10.6 | 3.8 | -2.7
- CC(=O)CS(=O)(=O)NCN + ClCl ⇌ CC(=O)C(Cl)S(=O)(=O)NCN + Cl: -22.2 | -22.1 | 16.2
- CC(=O)CS(=O)(=O)NCN + NO ⇌ CC(CS(=O)(=O)NCN)=NO + O: -10.6 | -9.1 | 6.7
- CC(=O)CS(=O)(=O)NCN + CN ⇌ CN=C(C)CS(=O)(=O)NCN + O: -2.0 | -1.0 | 0.8